Enthalpies of homolysis (computed, isolated molecules, 298.15 K, ±0.5 kcal/mol)

CC(=O)N(C)CCC#N:

bond: radicals formed, enthalpy of homolysis (kcal/mol)
- C-C: [CH2]N(C)C(C)=O + [CH2]C#N, 76.1
- C-C: methyl radical ([CH3]) + CN([C]=O)CCC#N, 87.7
- C-N: acetyl radical (C[C]=O) + C[N]CCC#N, 91.1
- C-N: CC(=O)[N]CCC#N + methyl radical ([CH3]), 91.2
- C-N: C[N]C(C)=O + [CH2]CC#N, 91.8
- C-H: [CH2]N(CCC#N)C(C)=O + hydrogen atom ([H]), 92.9
- C-H: CC(=O)N(C)C[CH]C#N + hydrogen atom ([H]), 94.5
- C-H: CC(=O)N(C)[CH]CC#N + hydrogen atom ([H]), 96.7
- C-H: [CH2]C(=O)N(C)CCC#N + hydrogen atom ([H]), 98.9
- C-C: [CH2]CN(C)C(C)=O + [C]#N, 122.8

CS(=O)(=O)c1cccc(C(=O)CCl)c1:

- C-S: methyl radical ([CH3]) + O=C(CCl)c1cccc([S](=O)=O)c1, 72.4
- C-Cl: [CH2]C(=O)c1cccc(S(C)(=O)=O)c1 + chlorine atom ([Cl]), 75.3
- C-C: CS(=O)(=O)c1cccc([C]=O)c1 + [CH2]Cl, 80.6
- C-S: C[S](=O)=O + O=C(CCl)c1c[c]ccc1, 82.7
- C-H: CS(=O)(=O)c1cccc(C(=O)[CH]Cl)c1 + hydrogen atom ([H]), 90.1
- C-C: CS(=O)(=O)c1c[c]ccc1 + O=[C]CCl, 97.5
- C-H: [CH2]S(=O)(=O)c1cccc(C(=O)CCl)c1 + hydrogen atom ([H]), 104.4
- C-H: CS(=O)(=O)c1[c]c(C(=O)CCl)ccc1 + hydrogen atom ([H]), 113.4
- C-H: CS(=O)(=O)c1c[c]cc(C(=O)CCl)c1 + hydrogen atom ([H]), 113.4
- C-H: CS(=O)(=O)c1cc[c]c(C(=O)CCl)c1 + hydrogen atom ([H]), 113.5
- C-H: CS(=O)(=O)c1[c]ccc(C(=O)CCl)c1 + hydrogen atom ([H]), 114.8

C[Si](C)(C)NC(=O)NN:

- N-N: C[Si](C)(C)NC([NH])=O + amino radical ([NH2]), 73.2
- C-N: C[Si](C)(C)N[C]=O + [NH]N, 78.7
- N-H: C[Si](C)(C)NC(=O)[N]N + hydrogen atom ([H]), 78.9
- N-H: C[Si](C)(C)NC(=O)N[NH] + hydrogen atom ([H]), 81.7
- C-Si: methyl radical ([CH3]) + C[Si](C)NC(=O)NN, 94.5
- C-H: [CH2][Si](C)(C)NC(=O)NN + hydrogen atom ([H]), 101.6
- C-N: C[Si](C)(C)[NH] + NN[C]=O, 105.6
- N-H: C[Si](C)(C)[N]C(=O)NN + hydrogen atom ([H]), 110.3
- N-Si: C[Si](C)C + [NH]C(=O)NN, 115.7